# Conformers, calculated (isolated molecules, atoms numbered as in the SMILES, hydrogens last, ±0.004 eV)

## FC(F)(F)Oc1ncnc2c1ncc1ccccc12

conformer: shape | ΔE (eV)
1: F1-C2-O5-C6 -180°; C2-O5-C6-N7 -1° | 0.000
2: F1-C2-O5-C6 -115°; C2-O5-C6-N7 -120° | 0.166

## FC(F)(F)Oc1ncnnc1/C=N/[C@H]1CC[C@@H]2CCCC[C@@H]2N1

1: F1-C2-O5-C6 -63°; C2-O5-C6-N7 2°; N10-C11-C12-N13 164°; C12-N13-C14-C15 -113°; N13 on C14 equatorial; C18 on C17 equatorial; C21 on C22 axial; C16 on C17 axial; N23 on C22 equatorial | 0.000
2: F1-C2-O5-C6 -61°; C2-O5-C6-N7 -1°; N10-C11-C12-N13 -175°; C12-N13-C14-C15 120°; N13 on C14 equatorial; C18 on C17 equatorial; C21 on C22 axial; C16 on C17 axial; N23 on C22 equatorial | 0.046
3: F1-C2-O5-C6 -62°; C2-O5-C6-N7 0°; N10-C11-C12-N13 34°; C12-N13-C14-C15 -108°; N13 on C14 equatorial; C18 on C17 equatorial; C21 on C22 axial; C16 on C17 axial; N23 on C22 equatorial | 0.090
4: F1-C2-O5-C6 -60°; C2-O5-C6-N7 -1°; N10-C11-C12-N13 36°; C12-N13-C14-C15 122°; N13 on C14 equatorial; C18 on C17 equatorial; C21 on C22 axial; C16 on C17 axial; N23 on C22 equatorial | 0.162
5: F1-C2-O5-C6 179°; C2-O5-C6-N7 1°; N10-C11-C12-N13 172°; C12-N13-C14-C15 108° | 0.195

## FC(F)(F)Oc1ncnnc1/C=N\[C@H]1CC[C@H]2CCCC[C@H]2N1

1: F1-C2-O5-C6 -62°; C2-O5-C6-N7 1°; N10-C11-C12-N13 -38°; C12-N13-C14-C15 104° | 0.000
2: F1-C2-O5-C6 -61°; C2-O5-C6-N7 0°; N10-C11-C12-N13 45°; C12-N13-C14-C15 146° | 0.004
3: F1-C2-O5-C6 62°; C2-O5-C6-N7 -1°; N10-C11-C12-N13 -39°; C12-N13-C14-C15 101° | 0.086
4: F1-C2-O5-C6 -179°; C2-O5-C6-N7 -2°; N10-C11-C12-N13 -32°; C12-N13-C14-C15 96° | 0.095